**Proton affinities (computed, isolated molecules, 298.15 K, machine-learned potential, ±0.02 eV)**

COS(=O)(=O)OCC=O

ion formed: atom | proton affinity (eV)
COS(=O)(=[OH+])OCC=O: O | 8.290
COS(=O)(=O)OCC=[OH+]: O | 8.271
C[OH+]S(=O)(=O)OCC=O: O | 7.937

COC(=O)c1ncc(Br)cn1

COC(=O)c1ncc(Br)c[nH+]1: N | 9.292
COC(=[OH+])c1ncc(Br)cn1: O | 8.971
C[OH+]C(=O)c1ncc(Br)cn1: O | 8.165

COC(=O)c1cccc(OC)n1

COC(=O)c1cccc(OC)[nH+]1: N | 9.787
COC(=[OH+])c1cccc(OC)n1: O | 9.227
COC(=O)c1cccc([OH+]C)n1: O | 7.987

CC(=O)NC(C)(C)CC(N)=O

CC(=[OH+])NC(C)(C)CC(N)=O: O | 9.697